A relaxed molecule: calculated positions (Å); atoms in the order of the SMILES, hydrogens last

# CSC[C@@](N)(O)F

Bonds of each atom but hydrogen, with their lengths:
C1: S2 1.803, H8 1.084, H9 1.088, H10 1.088
S2: C1 1.803, C3 1.800
C3: S2 1.800, C4 1.523, H11 1.090, H12 1.089
C4: C3 1.523, N5 1.414, O6 1.365, F7 1.419
N5: C4 1.414, H13 1.011, H14 1.010
O6: C4 1.365, H15 0.967
F7: C4 1.419

15
CSC[C@@](N)(O)F
C 0.269 0.410 2.329
S -1.245 0.164 1.382
C -0.643 -0.756 -0.043
C 0.030 0.114 -1.097
N 0.300 -0.620 -2.275
O -0.704 1.211 -1.446
F 1.239 0.570 -0.511
H 0.951 1.083 1.822
H 0.753 -0.547 2.513
H -0.038 0.840 3.280
H 0.034 -1.547 0.279
H -1.520 -1.209 -0.502
H 0.613 0.009 -3.002
H 1.020 -1.307 -2.104
H -1.056 1.583 -0.626